# Reaction enthalpies from bond strengths, calculated (isolated molecules, 298.15 K, bond dissociation enthalpies in kJ/mol, ±2 kJ/mol)

CC(=O)c1c[nH]c(C#N)n1 + Cl → CC(=O)c1c[nH]c(Cl)n1 + C#N; broken C-C in CC(=O)c1c[nH]c(C#N)n1 560, Cl-H in Cl 431; formed C-Cl in CC(=O)c1c[nH]c(Cl)n1 413, C-H in C#N 528; ΔH 991 - 941 = 50 kJ/mol

CC(=O)c1c[nH]c(C(N)=O)n1 + C → Cc1c[nH]c(C(N)=O)n1 + CC=O; broken C-C in CC(=O)c1c[nH]c(C(N)=O)n1 440, C-H in C 438; formed C-C in Cc1c[nH]c(C(N)=O)n1 460, C-H in CC=O 373; ΔH 878 - 833 = 45 kJ/mol